Computed positions (Å) and forces (eV/Å, ±0.009), a distorted molecule. Atoms in the order of the SMILES, hydrogens last

Nc1ccc(-c2ccc(-c3ccco3)cc2)cc1

Energy above the relaxed shape: 0.480 eV

atom x y z Fx Fy Fz
N1 -3.748 2.306 -4.245 -0.351 1.085 -1.625
C2 -2.929 1.810 -3.269 2.548 0.504 -1.370
C3 -3.392 1.313 -2.094 -1.006 -0.509 1.240
C4 -2.526 0.775 -1.160 -0.498 -0.610 1.113
C5 -1.137 0.709 -1.384 -0.732 -0.308 1.774
C6 -0.259 0.155 -0.318 1.164 -0.651 -1.633
C7 0.893 -0.600 -0.693 -1.359 1.110 1.111
C8 1.720 -1.109 0.272 0.513 -0.447 -0.097
C9 1.447 -0.940 1.635 0.640 -0.473 0.544
C10 2.335 -1.536 2.657 -0.957 0.898 -1.073
C11 2.258 -1.576 4.008 1.950 -0.948 -0.516
C12 3.461 -2.251 4.446 -0.531 0.095 -0.346
C13 4.115 -2.566 3.301 0.956 -0.228 0.483
O14 3.477 -2.114 2.206 -0.409 -0.118 0.091
C15 0.333 -0.210 2.014 -0.074 0.191 -0.711
C16 -0.480 0.344 1.017 -0.165 -0.263 1.065
C17 -0.631 1.221 -2.552 -3.385 0.837 -1.432
C18 -1.534 1.772 -3.523 0.343 -1.145 2.382
H19 -4.635 2.667 -3.953 -0.181 -0.023 0.185
H20 -3.310 2.950 -4.925 -0.368 -0.800 0.823
H21 -4.469 1.333 -1.916 0.286 -0.067 0.124
H22 -2.993 0.361 -0.217 0.852 0.485 -1.160
H23 1.082 -0.729 -1.720 0.337 -0.327 -1.029
H24 2.585 -1.676 -0.050 0.000 0.007 0.231
H25 1.521 -1.174 4.606 -1.365 0.658 0.995
H26 3.757 -2.474 5.459 0.015 -0.015 -0.165
H27 5.051 -3.055 3.101 -0.001 -0.037 0.107
H28 0.115 -0.044 3.054 -0.091 0.046 0.123
H29 -1.336 0.904 1.301 -0.557 0.487 0.338
H30 0.382 1.219 -2.718 2.176 0.069 -0.512
H31 -1.122 2.146 -4.414 0.254 0.499 -1.060